Effects of one substituent, computed (isolated molecules, 298.15 K, from a machine-learned potential, ±3 kJ/mol):

**Addition of hydrogen cyanide to the carbonyl group with C#N**

substituent,molecule,product,reaction enthalpy (kJ/mol)
acetamido,CC(=O)NCC(=O)Cc1ccccc1,CC(=O)NCC(O)(C#N)Cc1ccccc1,-58.3
hydroxymethyl,O=C(CCO)Cc1ccccc1,N#CC(O)(CCO)Cc1ccccc1,-50.5
methylthio,CSCC(=O)Cc1ccccc1,CSCC(O)(C#N)Cc1ccccc1,-50.2
methoxycarbonyl,COC(=O)CC(=O)Cc1ccccc1,COC(=O)CC(O)(C#N)Cc1ccccc1,-58.0
cyano,N#CCC(=O)Cc1ccccc1,N#CCC(O)(C#N)Cc1ccccc1,-47.9
aminomethyl,NCCC(=O)Cc1ccccc1,N#CC(O)(CCN)Cc1ccccc1,-61.5
methyl,CCC(=O)Cc1ccccc1,CCC(O)(C#N)Cc1ccccc1,-52.8
nitrosooxy,O=NOCC(=O)Cc1ccccc1,N#CC(O)(CON=O)Cc1ccccc1,-50.3
carbamoyl,NC(=O)CC(=O)Cc1ccccc1,N#CC(O)(CC(N)=O)Cc1ccccc1,-57.1
benzyl,O=C(CCc1ccccc1)Cc1ccccc1,N#CC(O)(CCc1ccccc1)Cc1ccccc1,-44.9
phenyl,O=C(Cc1ccccc1)Cc1ccccc1,N#CC(O)(Cc1ccccc1)Cc1ccccc1,-52.1
phosphono,O=C(Cc1ccccc1)CP(=O)(O)O,N#CC(O)(Cc1ccccc1)CP(=O)(O)O,-55.8
chloro,O=C(CCl)Cc1ccccc1,N#CC(O)(CCl)Cc1ccccc1,-54.1
nitro,O=C(Cc1ccccc1)C[N+](=O)[O-],N#CC(O)(Cc1ccccc1)C[N+](=O)[O-],-54.0
tert-butyl,CC(C)(C)CC(=O)Cc1ccccc1,CC(C)(C)CC(O)(C#N)Cc1ccccc1,-41.4
azido,[N-]=[N+]=NCC(=O)Cc1ccccc1,N#CC(O)(CN=[N+]=[N-])Cc1ccccc1,-57.0
silyl,O=C(C[SiH3])Cc1ccccc1,N#CC(O)(C[SiH3])Cc1ccccc1,-41.1
dimethylamino,CN(C)CC(=O)Cc1ccccc1,CN(C)CC(O)(C#N)Cc1ccccc1,-55.4
dimethoxyphosphoryloxy,COP(=O)(OC)OCC(=O)Cc1ccccc1,COP(=O)(OC)OCC(O)(C#N)Cc1ccccc1,-63.4
carboxy,O=C(O)CC(=O)Cc1ccccc1,N#CC(O)(CC(=O)O)Cc1ccccc1,-57.3
ethyl,CCCC(=O)Cc1ccccc1,CCCC(O)(C#N)Cc1ccccc1,-51.6
bromo,O=C(CBr)Cc1ccccc1,N#CC(O)(CBr)Cc1ccccc1,-52.3
vinyl,C=CCC(=O)Cc1ccccc1,C=CCC(O)(C#N)Cc1ccccc1,-55.4
ethynyl,C#CCC(=O)Cc1ccccc1,C#CCC(O)(C#N)Cc1ccccc1,-52.4
isopropyl,CC(C)CC(=O)Cc1ccccc1,CC(C)CC(O)(C#N)Cc1ccccc1,-45.1
carboxymethyl,O=C(O)CCC(=O)Cc1ccccc1,N#CC(O)(CCC(=O)O)Cc1ccccc1,-49.4
hydroxy,O=C(CO)Cc1ccccc1,N#CC(O)(CO)Cc1ccccc1,-51.5
H,CC(=O)Cc1ccccc1,CC(O)(C#N)Cc1ccccc1,-53.1
cyclopropyl,O=C(Cc1ccccc1)CC1CC1,N#CC(O)(Cc1ccccc1)CC1CC1,-53.4
amino,NCC(=O)Cc1ccccc1,N#CC(O)(CN)Cc1ccccc1,-60.1
trifluoromethyl,O=C(Cc1ccccc1)CC(F)(F)F,N#CC(O)(Cc1ccccc1)CC(F)(F)F,-46.2
acetoxy,CC(=O)OCC(=O)Cc1ccccc1,CC(=O)OCC(O)(C#N)Cc1ccccc1,-55.0
methylsulfonyl,CS(=O)(=O)CC(=O)Cc1ccccc1,CS(=O)(=O)CC(O)(C#N)Cc1ccccc1,-52.5
hydroperoxy,O=C(COO)Cc1ccccc1,N#CC(O)(COO)Cc1ccccc1,-45.8
4-aminophenyl,Nc1ccc(CC(=O)Cc2ccccc2)cc1,N#CC(O)(Cc1ccccc1)Cc1ccc(N)cc1,-51.3
fluoro,O=C(CF)Cc1ccccc1,N#CC(O)(CF)Cc1ccccc1,-53.8
methoxy,COCC(=O)Cc1ccccc1,COCC(O)(C#N)Cc1ccccc1,-57.0
mercapto,O=C(CS)Cc1ccccc1,N#CC(O)(CS)Cc1ccccc1,-56.9

**Bond dissociation enthalpy**

substituent,molecule,product,bond dissociation enthalpy (kJ/mol)
dihydroxyboryl,C[Si](C)(C)CC(=O)OCB(O)O,C[Si](C)(C)CC(=O)O[CH]B(O)O + [H],384.1
acetyl,CC(=O)COC(=O)C[Si](C)(C)C,CC(=O)[CH]OC(=O)C[Si](C)(C)C + [H],378.6
H,COC(=O)C[Si](C)(C)C,[CH2]OC(=O)C[Si](C)(C)C + [H],414.5
mercapto,C[Si](C)(C)CC(=O)OCS,C[Si](C)(C)CC(=O)O[CH]S + [H],407.3
bromo,C[Si](C)(C)CC(=O)OCBr,C[Si](C)(C)CC(=O)O[CH]Br + [H],418.2
aminomethyl,C[Si](C)(C)CC(=O)OCCN,C[Si](C)(C)CC(=O)O[CH]CN + [H],411.4

substituent,molecule,product,bond dissociation enthalpy (kJ/mol)
cyano,CC(=O)Nc1ccc2cccc(C#N)c2c1,CC(=O)Nc1[c]cc2cccc(C#N)c2c1 + [H],474.2
ethyl,CCc1cccc2ccc(NC(C)=O)cc12,CCc1cccc2c[c]c(NC(C)=O)cc12 + [H],472.1
vinyl,C=Cc1cccc2ccc(NC(C)=O)cc12,C=Cc1cccc2c[c]c(NC(C)=O)cc12 + [H],472.2
trifluoromethyl,CC(=O)Nc1ccc2cccc(C(F)(F)F)c2c1,CC(=O)Nc1[c]cc2cccc(C(F)(F)F)c2c1 + [H],474.3
acetyl,CC(=O)Nc1ccc2cccc(C(C)=O)c2c1,CC(=O)Nc1[c]cc2cccc(C(C)=O)c2c1 + [H],474.1
hydroxymethyl,CC(=O)Nc1ccc2cccc(CO)c2c1,CC(=O)Nc1[c]cc2cccc(CO)c2c1 + [H],474.4
formyl,CC(=O)Nc1ccc2cccc(C=O)c2c1,CC(=O)Nc1[c]cc2cccc(C=O)c2c1 + [H],473.9
bromo,CC(=O)Nc1ccc2cccc(Br)c2c1,CC(=O)Nc1[c]cc2cccc(Br)c2c1 + [H],474.1
acetoxy,CC(=O)Nc1ccc2cccc(OC(C)=O)c2c1,CC(=O)Nc1[c]cc2cccc(OC(C)=O)c2c1 + [H],472.7
dimethylamino,CC(=O)Nc1ccc2cccc(N(C)C)c2c1,CC(=O)Nc1[c]cc2cccc(N(C)C)c2c1 + [H],471.9
carboxy,CC(=O)Nc1ccc2cccc(C(=O)O)c2c1,CC(=O)Nc1[c]cc2cccc(C(=O)O)c2c1 + [H],474.4
mercapto,CC(=O)Nc1ccc2cccc(S)c2c1,CC(=O)Nc1[c]cc2cccc(S)c2c1 + [H],472.8
methylthio,CSc1cccc2ccc(NC(C)=O)cc12,CSc1cccc2c[c]c(NC(C)=O)cc12 + [H],472.6
aminomethyl,CC(=O)Nc1ccc2cccc(CN)c2c1,CC(=O)Nc1[c]cc2cccc(CN)c2c1 + [H],472.4
cyclopropyl,CC(=O)Nc1ccc2cccc(C3CC3)c2c1,CC(=O)Nc1[c]cc2cccc(C3CC3)c2c1 + [H],472.0
fluoro,CC(=O)Nc1ccc2cccc(F)c2c1,CC(=O)Nc1[c]cc2cccc(F)c2c1 + [H],472.9
methyl,CC(=O)Nc1ccc2cccc(C)c2c1,CC(=O)Nc1[c]cc2cccc(C)c2c1 + [H],472.2
ethynyl,C#Cc1cccc2ccc(NC(C)=O)cc12,C#Cc1cccc2c[c]c(NC(C)=O)cc12 + [H],473.1
methoxycarbonyl,COC(=O)c1cccc2ccc(NC(C)=O)cc12,COC(=O)c1cccc2c[c]c(NC(C)=O)cc12 + [H],474.4
amino,CC(=O)Nc1ccc2cccc(N)c2c1,CC(=O)Nc1[c]cc2cccc(N)c2c1 + [H],472.2
acetamido,CC(=O)Nc1ccc2cccc(NC(C)=O)c2c1,CC(=O)Nc1[c]cc2cccc(NC(C)=O)c2c1 + [H],473.1
H,CC(=O)Nc1ccc2ccccc2c1,CC(=O)Nc1[c]cc2ccccc2c1 + [H],471.9
methoxy,COc1cccc2ccc(NC(C)=O)cc12,COc1cccc2c[c]c(NC(C)=O)cc12 + [H],472.4
tert-butyl,CC(=O)Nc1ccc2cccc(C(C)(C)C)c2c1,CC(=O)Nc1[c]cc2cccc(C(C)(C)C)c2c1 + [H],472.5
chloro,CC(=O)Nc1ccc2cccc(Cl)c2c1,CC(=O)Nc1[c]cc2cccc(Cl)c2c1 + [H],473.9
methylsulfonyl,CC(=O)Nc1ccc2cccc(S(C)(=O)=O)c2c1,CC(=O)Nc1[c]cc2cccc(S(C)(=O)=O)c2c1 + [H],473.8
nitro,CC(=O)Nc1ccc2cccc([N+](=O)[O-])c2c1,CC(=O)Nc1[c]cc2cccc([N+](=O)[O-])c2c1 + [H],474.6
hydroxy,CC(=O)Nc1ccc2cccc(O)c2c1,CC(=O)Nc1[c]cc2cccc(O)c2c1 + [H],472.4
carbamoyl,CC(=O)Nc1ccc2cccc(C(N)=O)c2c1,CC(=O)Nc1[c]cc2cccc(C(N)=O)c2c1 + [H],474.1
isopropyl,CC(=O)Nc1ccc2cccc(C(C)C)c2c1,CC(=O)Nc1[c]cc2cccc(C(C)C)c2c1 + [H],472.3